**Calculated bonds broken and formed (gas phase, 298.15 K, bond dissociation enthalpies in kJ/mol, ±2 kJ/mol)**

NCc1ccc2cccc(-c3ccccc3)c2c1 + Cl (hydrogen chloride) -> NCc1cc2c(-c3ccccc3)cccc2cc1Cl + [H][H] (hydrogen); broken C-H in NCc1ccc2cccc(-c3ccccc3)c2c1 473.0, Cl-H in Cl (hydrogen chloride) 431.1; formed C-Cl in NCc1cc2c(-c3ccccc3)cccc2cc1Cl 408.0, H-H in [H][H] (hydrogen) 435.4; ΔH 904.1 - 843.4 = 60.7 kJ/mol

CC(=O)N1CC(C#N)CC1=O + ClCl (chlorine) -> CC(=O)N1CC(C#N)C(Cl)C1=O + Cl (hydrogen chloride); broken C-H in CC(=O)N1CC(C#N)CC1=O 404.8, Cl-Cl in ClCl (chlorine) 242.0; formed C-Cl in CC(=O)N1CC(C#N)C(Cl)C1=O 319.0, H-Cl in Cl (hydrogen chloride) 431.1; ΔH 646.8 - 750.1 = -103.3 kJ/mol

CNC(=O)CCC(C)=O + F (hydrogen fluoride) -> CNF + CC(=O)CCC=O; broken N-C in CNC(=O)CCC(C)=O 409.7, F-H in F (hydrogen fluoride) 570.3; formed N-F in CNF 295.8, C-H in CC(=O)CCC=O 377.7; ΔH 980.0 - 673.5 = 306.5 kJ/mol